A distorted molecule: computed positions (Å) and forces (eV/Å, ±0.009); atoms in the order of the SMILES, hydrogens last

# C=C(C)/C=C/C(=C)P(C)C

Energy above the relaxed shape: 0.595 eV

atom x y z Fx Fy Fz
C1 0.975 3.484 0.698 -1.902 -3.359 1.567
C2 0.304 2.290 1.251 3.807 6.469 -3.274
C3 -0.414 2.460 2.482 -1.127 -0.763 1.463
C4 0.460 1.128 0.493 -0.394 -1.638 -0.095
C5 -0.092 -0.028 0.909 -0.047 -0.712 -0.224
C6 -0.001 -1.311 0.212 -0.029 0.094 0.059
C7 -0.424 -2.423 0.838 -0.019 -0.087 0.025
P8 0.752 -1.320 -1.457 -0.014 -0.020 0.005
C9 0.500 -3.061 -1.970 0.023 0.022 0.018
C10 -0.628 -0.546 -2.399 -0.011 0.016 0.004
H11 1.536 3.428 -0.225 -0.032 -0.120 0.002
H12 0.925 4.440 1.199 -0.069 -0.052 0.084
H13 -0.404 3.469 2.888 0.153 -0.022 -0.257
H14 -1.451 2.163 2.321 -0.165 -0.015 0.276
H15 0.006 1.784 3.227 -0.171 -0.020 0.263
H16 1.040 1.140 -0.425 -0.012 0.227 0.131
H17 -0.648 -0.043 1.841 0.009 0.000 -0.016
H18 -0.821 -2.365 1.845 0.004 -0.001 -0.011
H19 -0.377 -3.403 0.388 -0.003 -0.001 0.003
H20 0.776 -3.136 -3.021 0.002 -0.004 -0.016
H21 1.157 -3.720 -1.404 0.000 -0.006 -0.001
H22 -0.533 -3.386 -1.851 -0.011 -0.003 -0.001
H23 -0.743 0.494 -2.101 0.000 -0.004 -0.005
H24 -1.569 -1.070 -2.229 0.005 0.001 0.000
H25 -0.387 -0.572 -3.461 0.003 -0.002 -0.003